Isomers of C18H20N4OS (calculated, isolated molecules, 298.15 K, machine-learned potential, ±1.4 kJ/mol):

isomer,ΔH relative to the lowest isomer listed (kJ/mol)
NC(=O)c1ccc(/C=C\[C@H]2SCC[C@H]3c4cn[nH]c4CC[C@H]23)nc1,18.8
NC(=O)c1ccc(/C=C/[C@H]2SCC[C@H]3c4cn[nH]c4CC[C@@H]23)nc1,5.7
NC(=O)c1ccc(/C=C/[C@H]2SCC[C@H]3c4cn[nH]c4CC[C@H]23)nc1,0.0
NC(=O)c1ccc(/C=C/[C@H]2SCC[C@@H]3c4cn[nH]c4CC[C@@H]23)nc1,6.4